Calculated conformers (isolated molecules, atoms numbered as in the SMILES, hydrogens last, machine-learned potential, ±0.4 kJ/mol)

**CP(C)/C=C/C(=O)OCC#N**

| conformer | shape | energy above the lowest (kJ/mol) |
| --- | --- | --- |
| 1 | C1-P2-C4-C5 -128°; C4-C5-C6-O7 2°; C5-C6-O8-C9 179°; C6-O8-C9-C10 -79° | 0.0 |
| 2 | C1-P2-C4-C5 128°; C4-C5-C6-O7 -1°; C5-C6-O8-C9 -180°; C6-O8-C9-C10 179° | 0.2 |
| 3 | C1-P2-C4-C5 -131°; C4-C5-C6-O7 -180°; C5-C6-O8-C9 180°; C6-O8-C9-C10 -180° | 1.6 |
| 4 | C1-P2-C4-C5 -130°; C4-C5-C6-O7 177°; C5-C6-O8-C9 178°; C6-O8-C9-C10 -79° | 2.7 |

**CP(C)/C=C\C(=O)OCC#N**

| conformer | shape | energy above the lowest (kJ/mol) |
| --- | --- | --- |
| 1 | C1-P2-C4-C5 -172°; C4-C5-C6-O7 4°; C5-C6-O8-C9 179°; C6-O8-C9-C10 -179° | 0.0 |
| 2 | C1-P2-C4-C5 -70°; C4-C5-C6-O7 1°; C5-C6-O8-C9 178°; C6-O8-C9-C10 -80° | 0.8 |
| 3 | C1-P2-C4-C5 171°; C4-C5-C6-O7 -173°; C5-C6-O8-C9 -178°; C6-O8-C9-C10 81° | 5.9 |
| 4 | C1-P2-C4-C5 -179°; C4-C5-C6-O7 166°; C5-C6-O8-C9 177°; C6-O8-C9-C10 172° | 6.0 |

**Br[C@H](CCc1ccccc1)c1ccco1**

| conformer | shape | energy above the lowest (kJ/mol) |
| --- | --- | --- |
| 1 | Br1-C2-C3-C4 177°; C2-C3-C4-C5 -59°; C3-C4-C5-C6 -68°; Br1-C2-C11-C12 -104° | 0.0 |
| 2 | Br1-C2-C3-C4 64°; C2-C3-C4-C5 58°; C3-C4-C5-C6 -102°; Br1-C2-C11-C12 -104° | 0.5 |
| 3 | Br1-C2-C3-C4 173°; C2-C3-C4-C5 -57°; C3-C4-C5-C6 -77°; Br1-C2-C11-C12 96° | 3.3 |
| 4 | Br1-C2-C3-C4 177°; C2-C3-C4-C5 -180°; C3-C4-C5-C6 -85°; Br1-C2-C11-C12 -103° | 4.4 |
| 5 | Br1-C2-C3-C4 63°; C2-C3-C4-C5 178°; C3-C4-C5-C6 78°; Br1-C2-C11-C12 -104° | 6.2 |

**C=C[C@H](O/C=C/S)c1ccc(Cl)cc1**

| conformer | shape | energy above the lowest (kJ/mol) |
| --- | --- | --- |
| 1 | C1-C2-C3-O4 -124°; C2-C3-O4-C5 167°; C3-O4-C5-C6 2°; C5-C6-S7-H21 -116°; C2-C3-C8-C9 -89° | 0.0 |
| 2 | C1-C2-C3-O4 5°; C2-C3-O4-C5 81°; C3-O4-C5-C6 -6°; C5-C6-S7-H21 118°; C2-C3-C8-C9 58° | 3.5 |
| 3 | C1-C2-C3-O4 -124°; C2-C3-O4-C5 166°; C3-O4-C5-C6 4°; C5-C6-S7-H21 1°; C2-C3-C8-C9 -89° | 8.4 |
| 4 | C1-C2-C3-O4 -132°; C2-C3-O4-C5 75°; C3-O4-C5-C6 0°; C5-C6-S7-H21 -15°; C2-C3-C8-C9 -59° | 11.5 |
| 5 | C1-C2-C3-O4 1°; C2-C3-O4-C5 172°; C3-O4-C5-C6 -157°; C5-C6-S7-H21 1°; C2-C3-C8-C9 -106° | 12.3 |